# Bonds broken and formed, calculated (isolated molecules, 298.15 K, bond dissociation enthalpies in kcal/mol, from a machine-learned potential, ±0.5 kcal/mol)

O=CCCN=O + ClCl (chlorine) -> O=NCCCl + O=CCl
Broken: C-C in O=CCCN=O 82.9, Cl-Cl in ClCl (chlorine) 57.8
Formed: C-Cl in O=NCCCl 81.9, C-Cl in O=CCl 82.9
ΔH = 140.7 - 164.8 = -24.1 kcal/mol